Computed tautomers (gas phase, 298.15 K, from a machine-learned potential, ±0.5 kcal/mol):

tautomer A: tautomer B, ΔH (A to B) (kcal/mol), ΔG (A to B) (kcal/mol)
- CC(=O)OOC(=O)CO: CC(=O)OOC(O)C=O, 13.9, 15.1
- CC(=O)OOC(=O)CO: C=C(O)OOC(=O)CO, 23.3, 24.4
- CC(=O)OOC(=O)CO: C=C(O)OOC(O)C=O, 37.7, 39.4
- CC(=O)OOC(=O)CS: CC(=O)OOC(O)C=S, 23.9, 24.5
- CC(=O)OOC(=O)CS: C=C(O)OOC(O)C=S, 44.8, 46.5
- CC(=O)OOC(=O)C[N+](=O)[O-]: C=C(O)OOC(=O)C[N+](=O)[O-], 23.6, 24.6
- CC(=O)OOC(=O)C[N+](=O)[O-]: CC(=O)OOC(O)=C=[N+]([O-])O, 57.4, 57.4
- CC(=O)OOC(=O)C[N+](=O)[O-]: CC(=O)OOC(=O)C=[N+]([O-])O, 5.8, 6.9
- CC(=O)OOC(=O)C[SiH3]: CC(=O)OOC(O)=C[SiH3], 21.4, 21.2
- CC(=O)OOC(=O)C[SiH3]: C=C(O)OOC(O)=C[SiH3], 46.0, 46.5
- CC(=O)OOC(=O)C[SiH3]: C=C(O)OOC(=O)C[SiH3], 23.6, 24.3
- CC(=O)OOC(=O)C[Si](C)(C)C: CC(=O)OOC(O)=C[Si](C)(C)C, 23.5, 23.6
- CC(=O)OOC(=O)C[Si](C)(C)C: C=C(O)OOC(=O)C[Si](C)(C)C, 23.8, 24.8
- CC(=O)OOC(=O)C[Si](C)(C)C: C=C(O)OOC(O)=C[Si](C)(C)C, 49.3, 48.9
- CC(=O)OOC(=O)Cc1ccc(C(F)(F)F)cc1: CC(=O)OOC(O)=Cc1ccc(C(F)(F)F)cc1, 16.3, 16.5
- CC(=O)OOC(=O)Cc1ccc(C(F)(F)F)cc1: C=C(O)OOC(=O)Cc1ccc(C(F)(F)F)cc1, 23.5, 24.5
- CC(=O)OOC(=O)Cc1ccc(Cl)cc1: C=C(O)OOC(=O)Cc1ccc(Cl)cc1, 23.4, 24.4
- CC(=O)OOC(=O)Cc1ccc(F)cc1: C=C(O)OOC(=O)Cc1ccc(F)cc1, 23.3, 24.2